Enthalpies of homolysis (computed, gas phase, 298.15 K, ±0.5 kcal/mol):

**C#CCC(CC=O)C1CC1**

{"bond": "C-C", "radicals_formed": "[C]#C + [CH2]C(CC=O)C1CC1", "enthalpy_of_homolysis_kcal_per_mol": 126.7}
{"bond": "C-C", "radicals_formed": "C#C[CH2] + O=CC[CH]C1CC1", "enthalpy_of_homolysis_kcal_per_mol": 77.0}
{"bond": "C-C", "radicals_formed": "C#CC[CH]C1CC1 + [CH2]C=O", "enthalpy_of_homolysis_kcal_per_mol": 82.5}
{"bond": "C-C", "radicals_formed": "C#CCC([CH2])C1CC1 + formyl radical, [CH]=O", "enthalpy_of_homolysis_kcal_per_mol": 84.8}
{"bond": "C-C", "radicals_formed": "C#CC[CH]CC=O + [CH]1CC1", "enthalpy_of_homolysis_kcal_per_mol": 99.6}
{"bond": "C-H", "radicals_formed": "[C]#CCC(CC=O)C1CC1 + hydrogen atom, [H]", "enthalpy_of_homolysis_kcal_per_mol": 132.9}
{"bond": "C-H", "radicals_formed": "C#C[CH]C(CC=O)C1CC1 + hydrogen atom, [H]", "enthalpy_of_homolysis_kcal_per_mol": 91.1}
{"bond": "C-H", "radicals_formed": "C#CC[C](CC=O)C1CC1 + hydrogen atom, [H]", "enthalpy_of_homolysis_kcal_per_mol": 98.3}
{"bond": "C-H", "radicals_formed": "C#CCC([CH]C=O)C1CC1 + hydrogen atom, [H]", "enthalpy_of_homolysis_kcal_per_mol": 91.3}
{"bond": "C-H", "radicals_formed": "C#CCC(C[C]=O)C1CC1 + hydrogen atom, [H]", "enthalpy_of_homolysis_kcal_per_mol": 89.4}
{"bond": "C-H", "radicals_formed": "C#CCC(CC=O)[C]1CC1 + hydrogen atom, [H]", "enthalpy_of_homolysis_kcal_per_mol": 107.1}
{"bond": "C-H", "radicals_formed": "C#CCC(CC=O)C1[CH]C1 + hydrogen atom, [H]", "enthalpy_of_homolysis_kcal_per_mol": 108.9}

**CC(=O)CNC(=O)OCCN**

{"bond": "C-C", "radicals_formed": "methyl radical, [CH3] + NCCOC(=O)NC[C]=O", "enthalpy_of_homolysis_kcal_per_mol": 86.6}
{"bond": "C-C", "radicals_formed": "acetyl radical, C[C]=O + [CH2]NC(=O)OCCN", "enthalpy_of_homolysis_kcal_per_mol": 78.3}
{"bond": "C-N", "radicals_formed": "[CH2]C(C)=O + [NH]C(=O)OCCN", "enthalpy_of_homolysis_kcal_per_mol": 91.2}
{"bond": "C-N", "radicals_formed": "CC(=O)C[NH] + NCCO[C]=O", "enthalpy_of_homolysis_kcal_per_mol": 101.8}
{"bond": "C-O", "radicals_formed": "CC(=O)CN[C]=O + NCC[O]", "enthalpy_of_homolysis_kcal_per_mol": 99.2}
{"bond": "C-O", "radicals_formed": "CC(=O)CNC([O])=O + [CH2]CN", "enthalpy_of_homolysis_kcal_per_mol": 90.4}
{"bond": "C-C", "radicals_formed": "[CH2]OC(=O)NCC(C)=O + [CH2]N", "enthalpy_of_homolysis_kcal_per_mol": 82.5}
{"bond": "C-N", "radicals_formed": "[CH2]COC(=O)NCC(C)=O + amino radical, [NH2]", "enthalpy_of_homolysis_kcal_per_mol": 86.9}
{"bond": "C-H", "radicals_formed": "[CH2]C(=O)CNC(=O)OCCN + hydrogen atom, [H]", "enthalpy_of_homolysis_kcal_per_mol": 96.3}
{"bond": "C-H", "radicals_formed": "CC(=O)[CH]NC(=O)OCCN + hydrogen atom, [H]", "enthalpy_of_homolysis_kcal_per_mol": 80.9}
{"bond": "N-H", "radicals_formed": "CC(=O)C[N]C(=O)OCCN + hydrogen atom, [H]", "enthalpy_of_homolysis_kcal_per_mol": 109.3}
{"bond": "C-H", "radicals_formed": "CC(=O)CNC(=O)O[CH]CN + hydrogen atom, [H]", "enthalpy_of_homolysis_kcal_per_mol": 98.1}
{"bond": "C-H", "radicals_formed": "CC(=O)CNC(=O)OC[CH]N + hydrogen atom, [H]", "enthalpy_of_homolysis_kcal_per_mol": 89.3}
{"bond": "N-H", "radicals_formed": "CC(=O)CNC(=O)OCC[NH] + hydrogen atom, [H]", "enthalpy_of_homolysis_kcal_per_mol": 100.5}

**O=C(CCc1ccccc1)CC1CC1**

{"bond": "C-C", "radicals_formed": "O=[C]CC1CC1 + [CH2]Cc1ccccc1", "enthalpy_of_homolysis_kcal_per_mol": 85.2}
{"bond": "C-C", "radicals_formed": "[CH2]C(=O)CC1CC1 + benzyl radical, [CH2]c1ccccc1", "enthalpy_of_homolysis_kcal_per_mol": 73.2}
{"bond": "C-C", "radicals_formed": "[CH2]CC(=O)CC1CC1 + phenyl radical, [c]1ccccc1", "enthalpy_of_homolysis_kcal_per_mol": 103.7}
{"bond": "C-C", "radicals_formed": "O=[C]CCc1ccccc1 + [CH2]C1CC1", "enthalpy_of_homolysis_kcal_per_mol": 81.5}
{"bond": "C-C", "radicals_formed": "[CH2]C(=O)CCc1ccccc1 + [CH]1CC1", "enthalpy_of_homolysis_kcal_per_mol": 93.4}
{"bond": "C-H", "radicals_formed": "O=C([CH]Cc1ccccc1)CC1CC1 + hydrogen atom, [H]", "enthalpy_of_homolysis_kcal_per_mol": 92.3}
{"bond": "C-H", "radicals_formed": "O=C(C[CH]c1ccccc1)CC1CC1 + hydrogen atom, [H]", "enthalpy_of_homolysis_kcal_per_mol": 88.7}
{"bond": "C-H", "radicals_formed": "O=C(CCc1[c]cccc1)CC1CC1 + hydrogen atom, [H]", "enthalpy_of_homolysis_kcal_per_mol": 112.3}
{"bond": "C-H", "radicals_formed": "O=C(CCc1c[c]ccc1)CC1CC1 + hydrogen atom, [H]", "enthalpy_of_homolysis_kcal_per_mol": 112.4}
{"bond": "C-H", "radicals_formed": "O=C(CCc1cc[c]cc1)CC1CC1 + hydrogen atom, [H]", "enthalpy_of_homolysis_kcal_per_mol": 112.8}
{"bond": "C-H", "radicals_formed": "O=C([CH]C1CC1)CCc1ccccc1 + hydrogen atom, [H]", "enthalpy_of_homolysis_kcal_per_mol": 87.9}
{"bond": "C-H", "radicals_formed": "O=C(CCc1ccccc1)C[C]1CC1 + hydrogen atom, [H]", "enthalpy_of_homolysis_kcal_per_mol": 106.8}
{"bond": "C-H", "radicals_formed": "O=C(CCc1ccccc1)CC1[CH]C1 + hydrogen atom, [H]", "enthalpy_of_homolysis_kcal_per_mol": 108.2}

**CS(=O)(=O)OCc1cccs1**

{"bond": "C-S", "radicals_formed": "methyl radical, [CH3] + O=[S](=O)OCc1cccs1", "enthalpy_of_homolysis_kcal_per_mol": 77.2}
{"bond": "O-S", "radicals_formed": "C[S](=O)=O + [O]Cc1cccs1", "enthalpy_of_homolysis_kcal_per_mol": 81.6}
{"bond": "C-O", "radicals_formed": "CS([O])(=O)=O + [CH2]c1cccs1", "enthalpy_of_homolysis_kcal_per_mol": 71.6}
{"bond": "C-C", "radicals_formed": "[CH2]OS(C)(=O)=O + [c]1cccs1", "enthalpy_of_homolysis_kcal_per_mol": 107.1}
{"bond": "C-H", "radicals_formed": "[CH2]S(=O)(=O)OCc1cccs1 + hydrogen atom, [H]", "enthalpy_of_homolysis_kcal_per_mol": 105.3}
{"bond": "C-H", "radicals_formed": "CS(=O)(=O)O[CH]c1cccs1 + hydrogen atom, [H]", "enthalpy_of_homolysis_kcal_per_mol": 84.6}
{"bond": "C-H", "radicals_formed": "CS(=O)(=O)OCc1[c]ccs1 + hydrogen atom, [H]", "enthalpy_of_homolysis_kcal_per_mol": 116.0}
{"bond": "C-H", "radicals_formed": "CS(=O)(=O)OCc1c[c]cs1 + hydrogen atom, [H]", "enthalpy_of_homolysis_kcal_per_mol": 115.8}
{"bond": "C-H", "radicals_formed": "CS(=O)(=O)OCc1cc[c]s1 + hydrogen atom, [H]", "enthalpy_of_homolysis_kcal_per_mol": 117.8}

**CC(=O)OCOC[Si](C)(C)C**

{"bond": "C-C", "radicals_formed": "methyl radical, [CH3] + C[Si](C)(C)COCO[C]=O", "enthalpy_of_homolysis_kcal_per_mol": 93.0}
{"bond": "C-O", "radicals_formed": "acetyl radical, C[C]=O + C[Si](C)(C)COC[O]", "enthalpy_of_homolysis_kcal_per_mol": 96.7}
{"bond": "C-O", "radicals_formed": "CC([O])=O + [CH2]OC[Si](C)(C)C", "enthalpy_of_homolysis_kcal_per_mol": 89.6}
{"bond": "C-O", "radicals_formed": "[CH2]OC(C)=O + C[Si](C)(C)C[O]", "enthalpy_of_homolysis_kcal_per_mol": 79.8}
{"bond": "C-O", "radicals_formed": "CC(=O)OC[O] + [CH2][Si](C)(C)C", "enthalpy_of_homolysis_kcal_per_mol": 79.1}
{"bond": "C-Si", "radicals_formed": "[CH2]OCOC(C)=O + C[Si](C)C", "enthalpy_of_homolysis_kcal_per_mol": 85.5}
{"bond": "C-Si", "radicals_formed": "CC(=O)OCOC[Si](C)C + methyl radical, [CH3]", "enthalpy_of_homolysis_kcal_per_mol": 93.0}
{"bond": "C-H", "radicals_formed": "[CH2]C(=O)OCOC[Si](C)(C)C + hydrogen atom, [H]", "enthalpy_of_homolysis_kcal_per_mol": 98.5}
{"bond": "C-H", "radicals_formed": "CC(=O)O[CH]OC[Si](C)(C)C + hydrogen atom, [H]", "enthalpy_of_homolysis_kcal_per_mol": 98.4}
{"bond": "C-H", "radicals_formed": "CC(=O)OCO[CH][Si](C)(C)C + hydrogen atom, [H]", "enthalpy_of_homolysis_kcal_per_mol": 91.8}
{"bond": "C-H", "radicals_formed": "[CH2][Si](C)(C)COCOC(C)=O + hydrogen atom, [H]", "enthalpy_of_homolysis_kcal_per_mol": 101.5}

**C#Cc1ccc(-c2ccccc2)nc1**

{"bond": "C-C", "radicals_formed": "[C]#C + [c]1ccc(-c2ccccc2)nc1", "enthalpy_of_homolysis_kcal_per_mol": 140.6}
{"bond": "C-C", "radicals_formed": "C#Cc1cc[c]nc1 + phenyl radical, [c]1ccccc1", "enthalpy_of_homolysis_kcal_per_mol": 114.8}
{"bond": "C-H", "radicals_formed": "[C]#Cc1ccc(-c2ccccc2)nc1 + hydrogen atom, [H]", "enthalpy_of_homolysis_kcal_per_mol": 130.5}
{"bond": "C-H", "radicals_formed": "C#Cc1[c]cc(-c2ccccc2)nc1 + hydrogen atom, [H]", "enthalpy_of_homolysis_kcal_per_mol": 113.3}
{"bond": "C-H", "radicals_formed": "C#Cc1c[c]c(-c2ccccc2)nc1 + hydrogen atom, [H]", "enthalpy_of_homolysis_kcal_per_mol": 111.7}
{"bond": "C-H", "radicals_formed": "C#Cc1ccc(-c2[c]cccc2)nc1 + hydrogen atom, [H]", "enthalpy_of_homolysis_kcal_per_mol": 111.3}
{"bond": "C-H", "radicals_formed": "C#Cc1ccc(-c2c[c]ccc2)nc1 + hydrogen atom, [H]", "enthalpy_of_homolysis_kcal_per_mol": 112.6}
{"bond": "C-H", "radicals_formed": "C#Cc1ccc(-c2cc[c]cc2)nc1 + hydrogen atom, [H]", "enthalpy_of_homolysis_kcal_per_mol": 112.9}
{"bond": "C-H", "radicals_formed": "C#Cc1[c]nc(-c2ccccc2)cc1 + hydrogen atom, [H]", "enthalpy_of_homolysis_kcal_per_mol": 107.8}